Conformers, computed (gas phase, atoms numbered as in the SMILES, hydrogens last, machine-learned potential, ±0.004 eV):

**CCc1cc[nH]c1C(=O)NC(=O)[C@]1(C(N)=O)C[C@H]1C(F)F**

| conformer | shape | ΔE (eV) |
| --- | --- | --- |
| 1 | C1-C2-C3-C4 1°; N6-C7-C8-O9 -179°; C7-C8-N10-C11 0°; C8-N10-C11-O12 -4°; N10-C11-C13-C14 -23°; hydrogen bond N6-H···O12 1.75 Å; hydrogen bond N10-H···O16 2.00 Å | 0.000 |
| 2 | C1-C2-C3-C4 -4°; N6-C7-C8-O9 2°; C7-C8-N10-C11 -180°; C8-N10-C11-O12 -166°; N10-C11-C13-C14 50° | 0.013 |
| 3 | C1-C2-C3-C4 104°; N6-C7-C8-O9 -3°; C7-C8-N10-C11 166°; C8-N10-C11-O12 -6°; N10-C11-C13-C14 -29°; hydrogen bond N10-H···O16 2.04 Å | 0.034 |
| 4 | C1-C2-C3-C4 -101°; N6-C7-C8-O9 3°; C7-C8-N10-C11 179°; C8-N10-C11-O12 0°; N10-C11-C13-C14 -22°; hydrogen bond N10-H···O16 2.09 Å | 0.042 |
| 5 | C1-C2-C3-C4 -83°; N6-C7-C8-O9 -4°; C7-C8-N10-C11 164°; C8-N10-C11-O12 -7°; N10-C11-C13-C14 -24°; hydrogen bond N10-H···O16 1.96 Å | 0.096 |

**CCc1cc[nH]c1C(=O)NC(=O)[C@]1(C(N)=O)C[C@@H]1C(F)F**

| conformer | shape | ΔE (eV) |
| --- | --- | --- |
| 1 | C1-C2-C3-C4 -104°; N6-C7-C8-O9 6°; C7-C8-N10-C11 -174°; C8-N10-C11-O12 -174°; N10-C11-C13-C14 -80° | 0.000 |
| 2 | C1-C2-C3-C4 9°; N6-C7-C8-O9 -7°; C7-C8-N10-C11 167°; C8-N10-C11-O12 161°; N10-C11-C13-C14 108°; hydrogen bond N15-H···O9 1.96 Å | 0.011 |
| 3 | C1-C2-C3-C4 -101°; N6-C7-C8-O9 -180°; C7-C8-N10-C11 5°; C8-N10-C11-O12 0°; N10-C11-C13-C14 -93°; hydrogen bond N6-H···O12 1.75 Å | 0.042 |
| 4 | C1-C2-C3-C4 -5°; N6-C7-C8-O9 5°; C7-C8-N10-C11 -164°; C8-N10-C11-O12 177°; N10-C11-C13-C14 -87°; hydrogen bond N15-H···O9 1.94 Å | 0.064 |
| 5 | C1-C2-C3-C4 -7°; N6-C7-C8-O9 5°; C7-C8-N10-C11 -173°; C8-N10-C11-O12 -166°; N10-C11-C13-C14 49° | 0.127 |

**C=C(/C=C/C(F)F)[C@H]1CO1**

| conformer | shape | ΔE (eV) |
| --- | --- | --- |
| 1 | C1-C2-C3-C4 174°; C3-C4-C5-F6 119°; C1-C2-C8-C9 -77° | 0.000 |
| 2 | C1-C2-C3-C4 174°; C3-C4-C5-F6 125°; C1-C2-C8-C9 -77° | 0.030 |
| 3 | C1-C2-C3-C4 -176°; C3-C4-C5-F6 121°; C1-C2-C8-C9 43° | 0.063 |
| 4 | C1-C2-C3-C4 34°; C3-C4-C5-F6 120°; C1-C2-C8-C9 -71° | 0.115 |
| 5 | C1-C2-C3-C4 -34°; C3-C4-C5-F6 -121°; C1-C2-C8-C9 -72° | 0.119 |

18
C=C(/C=C/C(F)F)[C@H]1CO1 conformer 1, 0.000 eV
C 0.63 -0.99 2.07
C 0.17 -0.63 0.86
C -0.38 0.70 0.64
C -0.76 1.18 -0.55
C -1.30 2.56 -0.69
F -0.51 3.29 -1.53
F -2.53 2.53 -1.27
C 0.20 -1.58 -0.28
C 1.44 -1.84 -1.01
O 0.90 -2.79 -0.09
H 1.04 -1.98 2.23
H 0.61 -0.30 2.90
H -0.47 1.33 1.51
H -0.69 0.61 -1.47
H -1.37 3.09 0.25
H -0.74 -1.69 -0.82
H 1.40 -2.14 -2.05
H 2.35 -1.35 -0.68

18
C=C(/C=C/C(F)F)[C@H]1CO1 conformer 2, 0.030 eV
C -1.22 1.91 -0.70
C -0.34 0.96 -0.36
C -0.50 0.19 0.87
C 0.26 -0.85 1.22
C 0.06 -1.62 2.48
F -0.08 -2.95 2.18
F -1.06 -1.23 3.13
C 0.83 0.66 -1.22
C 0.68 -0.13 -2.45
O 0.87 1.28 -2.50
H -2.07 2.12 -0.07
H -1.09 2.48 -1.61
H -1.31 0.48 1.52
H 1.08 -1.20 0.60
H 0.89 -1.54 3.18
H 1.79 0.63 -0.72
H 1.52 -0.72 -2.82
H -0.31 -0.47 -2.72

18
C=C(/C=C/C(F)F)[C@H]1CO1 conformer 3, 0.063 eV
C 1.19 1.95 -0.26
C 0.48 0.81 -0.28
C -0.48 0.50 0.78
C -1.16 -0.64 0.87
C -2.13 -0.88 1.97
F -3.37 -1.11 1.47
F -1.78 -2.00 2.67
C 0.60 -0.16 -1.40
C 1.89 -0.51 -1.98
O 1.22 -1.41 -1.09
H 1.89 2.19 -1.04
H 1.07 2.66 0.55
H -0.62 1.26 1.54
H -1.04 -1.45 0.16
H -2.19 -0.05 2.67
H -0.29 -0.26 -2.02
H 1.93 -0.85 -3.01
H 2.79 -0.06 -1.58

18
C=C(/C=C/C(F)F)[C@H]1CO1 conformer 4, 0.115 eV
C 0.67 1.33 1.26
C 0.07 0.85 0.17
C 0.50 -0.37 -0.52
C 1.01 -1.45 0.08
C 1.45 -2.64 -0.69
F 2.77 -2.88 -0.49
F 0.79 -3.75 -0.26
C -1.09 1.55 -0.45
C -2.40 1.59 0.21
O -1.54 2.73 0.19
H 0.31 2.24 1.73
H 1.53 0.84 1.69
H 0.37 -0.40 -1.59
H 1.13 -1.51 1.16
H 1.28 -2.54 -1.76
H -1.07 1.61 -1.53
H -3.30 1.68 -0.39
H -2.50 1.11 1.18

**C=C(/C=C\C(F)F)[C@H]1CO1**

| conformer | shape | ΔE (eV) |
| --- | --- | --- |
| 1 | C1-C2-C3-C4 44°; C3-C4-C5-F6 -99°; C1-C2-C8-C9 -69° | 0.000 |
| 2 | C1-C2-C3-C4 -43°; C3-C4-C5-F6 100°; C1-C2-C8-C9 -71° | 0.004 |
| 3 | C1-C2-C3-C4 -180°; C3-C4-C5-F6 -84°; C1-C2-C8-C9 37° | 0.027 |
| 4 | C1-C2-C3-C4 43°; C3-C4-C5-F6 -97°; C1-C2-C8-C9 46° | 0.063 |
| 5 | C1-C2-C3-C4 169°; C3-C4-C5-F6 -46°; C1-C2-C8-C9 -69° | 0.101 |

18
C=C(/C=C\C(F)F)[C@H]1CO1 conformer 1, 0.000 eV
C 0.38 -0.82 -1.33
C -0.51 -0.35 -0.45
C -0.54 -0.74 0.96
C 0.51 -0.87 1.78
C 1.92 -0.55 1.40
F 2.60 -1.68 1.07
F 2.56 0.00 2.46
C -1.58 0.60 -0.86
C -1.27 1.98 -1.27
O -1.62 0.98 -2.23
H 0.33 -0.50 -2.37
H 1.13 -1.54 -1.05
H -1.52 -0.94 1.38
H 0.38 -1.19 2.80
H 1.99 0.14 0.56
H -2.55 0.42 -0.42
H -2.00 2.76 -1.13
H -0.23 2.28 -1.30

18
C=C(/C=C\C(F)F)[C@H]1CO1 conformer 2, 0.004 eV
C -0.26 -1.17 -0.89
C 0.18 0.00 -0.40
C 0.47 0.24 1.02
C -0.27 -0.16 2.06
C -1.58 -0.86 1.94
F -1.42 -2.20 2.13
F -2.41 -0.42 2.93
C 0.45 1.15 -1.30
C 1.62 1.15 -2.20
O 0.30 0.94 -2.70
H -0.39 -2.03 -0.25
H -0.45 -1.27 -1.95
H 1.37 0.81 1.23
H 0.05 0.06 3.07
H -2.08 -0.71 0.99
H 0.09 2.12 -0.96
H 2.25 0.27 -2.21
H 2.08 2.08 -2.49

18
C=C(/C=C\C(F)F)[C@H]1CO1 conformer 3, 0.027 eV
C -0.86 -1.99 -0.87
C -0.31 -0.92 -0.27
C -0.15 -0.93 1.19
C 0.35 0.00 2.01
C 0.89 1.35 1.64
F 2.19 1.25 1.25
F 0.88 2.13 2.75
C 0.18 0.23 -1.07
C -0.51 0.69 -2.28
O -0.63 1.42 -1.05
H -0.97 -2.03 -1.94
H -1.20 -2.84 -0.30
H -0.49 -1.85 1.66
H 0.41 -0.21 3.06
H 0.34 1.87 0.86
H 1.24 0.44 -0.99
H 0.05 1.19 -3.05
H -1.42 0.19 -2.59

18
C=C(/C=C\C(F)F)[C@H]1CO1 conformer 4, 0.063 eV
C 1.02 -1.00 0.17
C 0.13 -0.03 0.41
C -0.12 1.09 -0.51
C -0.24 1.01 -1.84
C -0.20 -0.25 -2.62
F 1.05 -0.48 -3.12
F -1.03 -0.15 -3.69
C -0.65 0.01 1.68
C -0.02 -0.20 2.98
O -0.35 1.12 2.53
H 1.18 -1.80 0.88
H 1.63 -1.01 -0.73
H -0.23 2.06 -0.04
H -0.40 1.91 -2.43
H -0.49 -1.13 -2.05
H -1.71 -0.18 1.59
H -0.61 -0.56 3.81
H 1.04 -0.41 3.01

**CCO[C@H]1CC[C@H]2CN(B(O)O)[C@H](CN)C[C@@H]2C1**

| conformer | shape | ΔE (eV) |
| --- | --- | --- |
| 1 | C1-C2-O3-C4 -84°; C2-O3-C4-C5 156°; C8-N9-B10-O11 -167°; N9-B10-O11-H32 14°; N9-B10-O12-H33 -178°; O3 on C4 axial; C8 on C7 equatorial; C16 on C17 equatorial; C6 on C7 equatorial; B10 on N9 axial; C14 on C13 equatorial; C18 on C17 equatorial; hydrogen bond O11-H···N15 1.77 Å | 0.000 |
| 2 | C1-C2-O3-C4 -114°; C2-O3-C4-C5 70°; C8-N9-B10-O11 13°; N9-B10-O11-H32 -178°; N9-B10-O12-H33 14°; O3 on C4 axial; C8 on C7 equatorial; C16 on C17 equatorial; C6 on C7 equatorial; B10 on N9 axial; C14 on C13 equatorial; C18 on C17 equatorial; hydrogen bond O12-H···N15 1.77 Å | 0.005 |
| 3 | C1-C2-O3-C4 112°; C2-O3-C4-C5 168°; C8-N9-B10-O11 -161°; N9-B10-O11-H32 11°; N9-B10-O12-H33 12°; O3 on C4 axial; C8 on C7 equatorial; C16 on C17 equatorial; C6 on C7 equatorial; B10 on N9 equatorial; C14 on C13 equatorial; C18 on C17 equatorial; hydrogen bond O11-H···N15 1.79 Å | 0.214 |
| 4 | C1-C2-O3-C4 175°; C2-O3-C4-C5 74°; C8-N9-B10-O11 -1°; N9-B10-O11-H32 179°; N9-B10-O12-H33 180°; O3 on C4 axial; C8 on C7 equatorial; C16 on C17 equatorial; C6 on C7 equatorial; B10 on N9 equatorial; C14 on C13 equatorial; C18 on C17 equatorial; hydrogen bond N15-H···O12 2.13 Å | 0.273 |
| 5 | C1-C2-O3-C4 113°; C2-O3-C4-C5 168°; C8-N9-B10-O11 -164°; N9-B10-O11-H32 -177°; N9-B10-O12-H33 4°; O3 on C4 axial; C8 on C7 equatorial; C16 on C17 equatorial; C6 on C7 equatorial; B10 on N9 axial; C14 on C13 equatorial; C18 on C17 equatorial | 0.298 |

**C[C@](C#Cc1nc(NO)n[nH]1)(CO)C/C=C/NCCCO**

| conformer | shape | ΔE (eV) |
| --- | --- | --- |
| 1 | N6-C7-N8-O9 -57°; C7-N8-O9-H26 106°; C1-C2-C12-O13 -61°; C2-C12-O13-H30 175°; C1-C2-C14-C15 -164°; hydrogen bond N11-H···O21 1.94 Å | 0.000 |
| 2 | N6-C7-N8-O9 153°; C7-N8-O9-H26 109°; C1-C2-C12-O13 177°; C2-C12-O13-H30 73°; C1-C2-C14-C15 -67°; hydrogen bond N8-H···O21 2.13 Å; hydrogen bond O21-H···N6 2.20 Å | 0.075 |
| 3 | N6-C7-N8-O9 -152°; C7-N8-O9-H26 -106°; C1-C2-C12-O13 176°; C2-C12-O13-H30 -58°; C1-C2-C14-C15 -80°; hydrogen bond N8-H···O21 2.04 Å | 0.075 |
| 4 | N6-C7-N8-O9 56°; C7-N8-O9-H26 -108°; C1-C2-C12-O13 60°; C2-C12-O13-H30 58°; C1-C2-C14-C15 -62° | 0.163 |
| 5 | N6-C7-N8-O9 -145°; C7-N8-O9-H26 -109°; C1-C2-C12-O13 169°; C2-C12-O13-H30 56°; C1-C2-C14-C15 -178° | 0.169 |